## Calculated tautomers (isolated molecules, 298.15 K, ±3 kJ/mol)

tautomer A: tautomer B, ΔH (A to B) (kJ/mol), ΔG (A to B) (kJ/mol)
C=CC(CC(=O)O)NC=Cc1ccc(Cl)cc1: C=CC(CC(=O)O)N=CCc1ccc(Cl)cc1, -6.3, -7.6
C=CC(CC(=O)O)NC=Cc1ccc(Cl)cc1: C=CC(C=C(O)O)NC=Cc1ccc(Cl)cc1, 95.8, 98.8
C=CC(CC(=O)O)NC=Cc1ccc(Cl)cc1: C=CC(C=C(O)O)N=CCc1ccc(Cl)cc1, 86.6, 87.1